**Geometry, computed (isolated molecules, Å, at the energy minimum)**

**CC(C)[C@@H]1CCN(N)C1, C7H16N2**

Rotational constants (GHz): 3.255, 0.977, 0.799

25
CC(C)[C@@H]1CCN(N)C1 C7H16N2
C -0.5092 1.4377 -0.1863
H 0.5515 0.9008 3.4554
N -0.3616 0.4585 3.3324
C -0.3645 1.7737 1.2991
C 0.7272 -2.1506 -1.1733
H -0.8235 -0.7150 -2.9290
H -1.4582 1.7939 -0.5807
H -1.0284 0.9942 3.8721
H -0.4625 -1.4808 1.4858
H 0.8639 -0.6077 -3.4282
H -1.4108 -0.5108 -0.4944
H 0.6845 2.0168 1.5394
H -0.2370 -2.6422 -1.3182
C 0.5690 -0.6381 -1.2814
N -0.7509 0.5366 1.9700
H 1.4103 -2.5256 -1.9350
H 1.1130 -2.4497 -0.1996
C 0.1394 -0.2572 -2.6933
C -0.4233 -0.1111 -0.2495
H 1.5393 -0.1717 -1.0739
H 0.9964 -0.4763 1.3497
H -0.9882 2.6025 1.6302
H 0.0351 0.8207 -2.8113
H 0.2853 1.9027 -0.7695
C -0.0967 -0.5012 1.1895

**Nc1ccc([C@@H](O)[C@@H](O)CS)cc1, C9H13NO2S**

Rotational constants (GHz): 1.230, 0.360, 0.324

26
Nc1ccc([C@@H](O)[C@@H](O)CS)cc1 C9H13NO2S
N -2.1832 -2.3539 2.7904
O 1.5247 1.7814 -2.6144
C 2.1736 0.1993 -0.8902
H 0.5879 -0.0420 -2.3178
C -2.0348 -1.4375 0.5481
H 2.9368 -1.3835 -2.4903
H -0.8138 1.7714 -1.5987
H -2.7075 -2.2062 0.1900
H 2.3592 1.4682 -2.9842
C -0.6392 0.4909 0.0964
H -0.5823 -0.3226 3.3920
C -0.3173 0.5449 1.4493
C -0.0367 1.4423 -0.8995
C 1.0505 0.7693 -1.7430
H -2.2237 -2.0492 3.7488
H -3.0523 -2.7760 2.5089
O 0.5065 2.5595 -0.2256
H -1.7907 -0.5576 -1.3825
H 2.5782 0.9793 -0.2463
H 0.3418 1.3241 1.8032
H 0.9935 3.0531 -0.8937
C -1.7056 -1.3846 1.9038
S 3.5762 -0.3736 -1.8876
C -0.8434 -0.3794 2.3429
C -1.5093 -0.5072 -0.3375
H 1.8111 -0.6105 -0.2626

**C=CC(O)(O)CB(O)O, C4H9BO4**

Rotational constants (GHz): 2.559, 1.029, 0.972

18
C=CC(O)(O)CB(O)O C4H9BO4
H 1.3447 -2.3415 1.5469
H 2.1982 0.1588 -0.9385
H -3.2991 1.3767 -1.2299
O -2.8117 1.2227 -0.4173
H -1.0510 0.4777 1.4274
C 0.3945 -1.3578 -0.0477
O 1.5803 0.0162 1.4436
B -1.4784 1.0885 -0.6596
O 1.4132 0.6862 -0.7625
C 0.7677 -2.4338 0.6395
H 1.6844 0.9173 1.7588
C 0.7314 0.0586 0.3309
H -0.1875 -1.4533 -0.9567
O -1.0298 1.1484 -1.9412
H 0.4962 -3.4234 0.3024
H -0.0685 1.0595 -1.9585
C -0.5110 0.8997 0.5814
H -0.1734 1.8994 0.8811

**OB(O)[C@@H]1C[C@@H](Sc2nc[nH]n2)C[C@@H]2NCN[C@@H]2C1, C10H18BN5O2S**

Rotational constants (GHz): 0.559, 0.226, 0.169

37
OB(O)[C@@H]1C[C@@H](Sc2nc[nH]n2)C[C@@H]2NCN[C@@H]2C1 C10H18BN5O2S
O 2.7258 -0.7997 -1.3321
C 0.1536 -1.6037 1.3175
H -1.3100 -0.5785 -0.9032
C -0.4978 1.2025 1.0635
S -0.6734 2.2573 -1.4359
H 0.0568 -0.4371 -1.9703
N -1.6332 -1.5691 3.0140
C 0.4970 -1.5470 -0.1848
C 0.0507 0.9763 -0.3591
H 0.3233 -2.6150 1.6965
H 2.9530 1.2322 -4.4336
H 1.1228 1.1703 -0.3549
H 2.3778 -3.0055 0.8552
C 2.0645 1.6653 -4.0091
H 2.2052 -0.1247 -1.7964
H -0.8034 -1.4425 3.5853
H -1.4313 1.1032 3.3100
H -2.4506 0.3845 0.7224
N 0.2787 2.9612 -3.8323
H -0.8233 2.2383 1.1762
N -2.1903 0.7116 2.7613
H 0.1118 -2.4765 -0.6256
H -2.6765 -0.4392 4.4700
N 1.5247 1.3492 -2.8461
H -3.5751 -0.8237 2.9915
H 1.4840 3.0663 -5.4867
C -2.5996 -0.5413 3.3907
H 0.8170 -0.9507 1.8930
C -1.2885 -1.2353 1.6254
C 0.4333 2.1720 -2.7815
C -1.6498 0.2941 1.4599
H -1.9454 -1.8145 0.9708
O 2.8682 -2.4641 0.2384
B 2.0717 -1.5818 -0.4441
C -0.2302 -0.4159 -0.9195
N 1.3398 2.6162 -4.6017
H 0.3188 1.0652 1.7755

**OB(O)[C@@H]1C[C@@H](Sc2nc[nH]n2)C[C@H]2NCN[C@H]2C1, C10H18BN5O2S**

Rotational constants (GHz): 0.606, 0.221, 0.178

37
OB(O)[C@@H]1C[C@@H](Sc2nc[nH]n2)C[C@H]2NCN[C@H]2C1 C10H18BN5O2S
C -0.8746 0.4049 -3.4802
H -0.1319 -0.6575 -1.0456
H -2.1416 -0.0417 2.9850
S 0.7273 0.6371 -2.8315
H 2.4936 -0.2841 -1.1171
C 0.4084 0.2908 -1.0718
H -1.2707 1.6322 -1.0806
H 0.0586 -1.2388 2.1046
N -2.4424 0.3129 -4.8469
N 1.7290 -0.6046 3.1742
H 0.2011 2.3022 -0.4111
H 1.3343 -1.8227 0.3746
N -1.1361 0.6623 -4.7515
H 2.4541 -2.5101 2.7806
C 1.7180 -0.8702 0.7653
O -2.6446 -0.6235 -0.0455
B -2.0700 -0.0431 1.0313
C -0.9416 1.0887 0.9688
H 2.1608 1.0709 -0.0586
H 0.9516 1.6574 1.8579
O -2.5677 -0.4607 2.2381
C 2.8002 -1.4702 2.7260
C 1.7715 0.1097 -0.3976
H -2.9227 0.4045 -5.7231
H 2.1382 0.3094 3.3388
N 3.0515 -1.0340 1.3529
H 3.6861 -1.3573 3.3464
N -1.9396 -0.0781 -2.7700
C -2.9039 -0.1184 -3.6710
C -0.4215 1.4031 -0.4369
C 0.1847 0.8875 1.9964
C 0.8418 -0.4842 2.0016
H 3.6028 -1.7019 0.8285
H -1.4710 1.9980 1.2856
H -3.9157 -0.4428 -3.5025
H -0.2099 1.0408 3.0053
H -2.3085 -0.3687 -0.9203